Geometry and vibrations (computed, isolated molecules, Å, at the energy minimum)

**COC(F)(F)c1[nH]ncc1OCCP(C)C, C9H15F2N2O2P**

Harmonic vibrations (cm^-1): 21, 29, 41, 48, 74, 94, 104, 126, 163, 186, 201, 205, 219, 237, 260, 273, 305, 314, 323, 373, 421, 452, 517, 527, 558, 613, 658, 699, 707, 709, 715, 729, 775, 807, 837, 843, 897, 919, 950, 974, 994, 1007, 1034, 1060, 1092, 1112, 1148, 1174, 1188, 1218, 1245, 1252, 1268, 1295, 1317, 1318, 1335, 1344, 1389, 1421, 1446, 1466, 1468, 1469, 1477, 1484, 1485, 1507, 1517, 1522, 1574, 1656, 3007, 3020, 3024, 3024, 3055, 3065, 3083, 3104, 3110, 3126, 3148, 3150, 3179, 3268, 3680
Zero-point energy: 641.4 kJ/mol
Entropy at 298.15 K (vibrations below 60 cm^-1 counted as 60): 571.9 J/(mol K)
Rotational constants (GHz): 0.702, 0.293, 0.223

31
COC(F)(F)c1[nH]ncc1OCCP(C)C C9H15F2N2O2P
H 2.88 1.48 -0.07
H -3.28 -0.82 1.91
O -0.99 0.07 0.23
C -1.58 -1.12 0.47
H 2.07 -1.61 -2.34
H 1.53 0.34 -0.11
H -0.79 2.57 -0.52
C -1.18 -2.31 -0.10
C 1.48 4.03 0.62
H -2.00 -4.24 0.18
F -0.08 -3.98 -1.28
H 2.25 -3.33 -1.91
F -0.36 -2.09 -2.29
H 1.00 4.78 1.25
P 0.99 2.34 1.15
C -0.76 2.40 0.56
H -1.22 3.26 1.04
H 3.07 -2.08 -0.95
O 1.09 -2.19 -0.60
H 1.52 1.75 -1.17
H 1.21 4.22 -0.43
H 2.56 4.15 0.73
C -0.10 -2.63 -1.06
C 2.18 -2.31 -1.52
H -1.53 0.99 1.99
C -2.67 -1.46 1.29
C -1.56 1.17 0.91
C 1.80 1.38 -0.19
N -2.93 -2.77 1.23
H -2.61 1.28 0.61
N -2.02 -3.26 0.39

**COC(F)(F)c1cccc([C@H](N(C)C)C(F)(F)F)c1, C12H14F5NO**

Harmonic vibrations (cm^-1): 8, 19, 54, 74, 78, 92, 99, 126, 146, 187, 192, 239, 254, 262, 268, 293, 308, 325, 332, 354, 371, 397, 433, 456, 487, 532, 546, 574, 580, 640, 664, 694, 721, 744, 793, 817, 856, 896, 925, 939, 949, 1006, 1019, 1022, 1068, 1071, 1083, 1112, 1122, 1123, 1148, 1175, 1189, 1189, 1193, 1201, 1224, 1239, 1254, 1302, 1312, 1319, 1349, 1368, 1374, 1416, 1447, 1477, 1484, 1490, 1493, 1507, 1509, 1511, 1522, 1525, 1530, 1642, 1663, 2964, 2979, 3067, 3068, 3079, 3095, 3126, 3151, 3159, 3180, 3193, 3203, 3207, 3217
Zero-point energy: 664.5 kJ/mol
Entropy at 298.15 K (vibrations below 60 cm^-1 counted as 60): 581.8 J/(mol K)
Rotational constants (GHz): 0.671, 0.197, 0.190

33
COC(F)(F)c1cccc([C@H](N(C)C)C(F)(F)F)c1 C12H14F5NO
C 0.45 -0.82 -0.19
F 2.88 -2.70 -0.11
H 1.20 -0.66 1.78
C 3.15 0.23 -0.79
H -0.76 0.32 1.18
F -4.11 0.01 -0.52
C -1.77 0.01 -0.68
H 3.47 -0.74 -1.17
H -4.19 2.83 0.90
H 2.41 0.65 -1.48
C 2.27 1.43 1.06
H -0.53 -1.71 -3.31
H -3.90 2.11 2.50
H -2.55 -0.46 -2.62
C -4.09 1.90 1.46
H -5.00 1.31 1.35
F 1.23 -3.15 1.21
H 3.12 2.10 0.98
F -3.17 1.85 -1.11
C -0.70 -0.12 0.19
C 1.61 -0.87 0.79
F 3.05 -2.29 1.99
H 1.37 -1.94 -1.77
H 1.43 1.86 0.50
H 4.02 0.89 -0.79
C -1.71 -0.56 -1.95
C -3.00 0.77 -0.28
C 2.20 -2.26 0.96
H 1.99 1.37 2.11
O -2.95 1.16 1.01
C 0.50 -1.39 -1.46
N 2.67 0.12 0.57
C -0.58 -1.26 -2.33

**COC(F)(F)c1sc([P@](C)CNN)c(C#CCl)c1[N+](=O)[O-], C10H11ClF2N3O3PS**

Harmonic vibrations (cm^-1): 19, 29, 34, 36, 47, 62, 72, 85, 95, 107, 121, 133, 146, 176, 183, 198, 210, 220, 243, 250, 257, 265, 277, 307, 312, 350, 354, 369, 409, 415, 432, 454, 480, 532, 565, 620, 637, 699, 722, 727, 747, 772, 776, 817, 824, 835, 901, 923, 946, 968, 983, 1026, 1069, 1088, 1091, 1161, 1167, 1178, 1191, 1246, 1255, 1280, 1322, 1337, 1340, 1381, 1423, 1464, 1472, 1479, 1481, 1487, 1501, 1507, 1516, 1586, 1607, 1669, 2283, 2987, 3039, 3068, 3084, 3127, 3138, 3156, 3187, 3449, 3468, 3580
Zero-point energy: 568.4 kJ/mol
Entropy at 298.15 K (vibrations below 60 cm^-1 counted as 60): 685.3 J/(mol K)
Rotational constants (GHz): 0.295, 0.174, 0.128

32
COC(F)(F)c1sc([P@](C)CNN)c(C#CCl)c1[N+](=O)[O-] C10H11ClF2N3O3PS
C -4.85 1.29 -1.58
N 2.38 -2.32 2.86
C -2.91 0.08 -1.05
N 2.02 -1.95 1.52
H 3.18 -0.15 1.55
C 1.01 -0.04 -0.64
H 3.48 -2.72 -1.59
C 0.59 1.14 -0.06
C -0.82 1.28 -0.12
C 2.51 -2.23 -1.55
C 2.26 2.81 1.10
H -5.08 2.23 -2.07
S -0.32 -0.92 -1.28
H 1.13 -1.46 1.52
C 3.04 -1.07 0.98
H 1.82 -2.86 -0.98
P 2.75 -0.59 -0.78
H 2.15 -2.11 -2.57
F -3.57 -0.39 0.04
H -5.21 0.46 -2.19
O -2.50 2.21 1.12
C 1.48 2.06 0.57
H 3.99 -1.61 1.00
O -1.04 3.52 0.18
H -5.30 1.26 -0.59
C -1.45 0.25 -0.76
Cl 3.31 3.85 1.80
H 1.90 -3.18 3.07
H 2.09 -1.62 3.53
N -1.52 2.43 0.44
O -3.42 1.25 -1.48
F -3.07 -0.90 -1.99

**COC(F)(F)n1cccc1, C6H7F2NO**

Harmonic vibrations (cm^-1): 40, 93, 108, 177, 225, 278, 403, 409, 446, 574, 599, 620, 673, 710, 726, 745, 862, 885, 898, 938, 1039, 1078, 1093, 1104, 1147, 1165, 1193, 1243, 1258, 1295, 1343, 1393, 1442, 1491, 1506, 1517, 1523, 1573, 3058, 3140, 3182, 3253, 3264, 3283, 3294
Zero-point energy: 336.7 kJ/mol
Entropy at 298.15 K (vibrations below 60 cm^-1 counted as 60): 392.1 J/(mol K)
Rotational constants (GHz): 2.344, 1.095, 0.993

17
COC(F)(F)n1cccc1 C6H7F2NO
H -0.86 -2.93 -1.31
C 1.16 -0.50 -0.72
H 0.04 -1.08 1.69
O 0.70 -1.76 -0.80
C -0.64 1.03 1.98
C 0.16 1.69 -0.02
H -1.34 -1.31 -0.75
C -0.07 -0.06 1.37
H -1.11 1.03 2.94
H -0.64 -1.53 -2.38
N 0.40 0.34 0.14
C -0.49 2.13 1.10
H -0.82 3.14 1.26
C -0.62 -1.88 -1.35
F 2.43 -0.59 -0.30
F 1.21 0.10 -1.94
H 0.47 2.20 -0.92

**COC(F)(F)n1cnc(C(C)=O)n1, C6H7F2N3O2**

Harmonic vibrations (cm^-1): 27, 48, 77, 82, 114, 118, 167, 193, 237, 292, 318, 404, 419, 429, 537, 556, 574, 618, 647, 670, 752, 799, 887, 972, 981, 1003, 1048, 1051, 1138, 1155, 1169, 1189, 1208, 1267, 1289, 1322, 1379, 1405, 1442, 1469, 1478, 1489, 1496, 1509, 1517, 1532, 1774, 3055, 3071, 3128, 3158, 3172, 3192, 3288
Zero-point energy: 372.7 kJ/mol
Entropy at 298.15 K (vibrations below 60 cm^-1 counted as 60): 469.5 J/(mol K)
Rotational constants (GHz): 1.842, 0.450, 0.396

20
COC(F)(F)n1cnc(C(C)=O)n1 C6H7F2N3O2
H -2.13 -2.23 0.75
C 1.21 1.33 0.29
C -0.63 -1.11 -1.30
H -0.78 -3.32 0.48
N -0.17 -0.59 -0.18
N 0.53 0.47 -0.63
H 0.94 1.30 -2.56
H -2.41 -3.80 -0.06
H 1.59 3.40 1.80
C -1.48 -2.34 -1.28
H 1.43 2.00 2.89
N -0.27 -0.45 -2.44
C 0.46 0.53 -1.98
H 0.07 3.13 2.68
O -1.92 -2.79 -2.32
C 0.91 2.65 2.19
O 0.33 1.88 1.13
F 1.86 2.26 -0.45
F 2.17 0.65 0.93
C -1.72 -2.97 0.06

**CO[C@](F)(O[C@]1(N)C[C@@H](NC(C)=O)[C@H](Cl)[C@H](F)C1)SC, C11H19ClF2N2O3S**

Harmonic vibrations (cm^-1): 33, 40, 47, 52, 79, 80, 87, 95, 108, 114, 144, 160, 168, 189, 200, 206, 228, 233, 267, 286, 305, 319, 336, 370, 384, 390, 427, 446, 478, 489, 511, 545, 564, 577, 581, 618, 634, 694, 708, 741, 760, 790, 819, 881, 902, 926, 946, 964, 986, 988, 995, 1011, 1033, 1039, 1061, 1070, 1083, 1100, 1113, 1133, 1142, 1147, 1164, 1188, 1192, 1204, 1229, 1251, 1288, 1297, 1318, 1341, 1354, 1361, 1379, 1388, 1406, 1410, 1414, 1418, 1473, 1474, 1479, 1480, 1492, 1495, 1495, 1498, 1524, 1542, 1671, 1742, 3043, 3056, 3058, 3069, 3071, 3088, 3101, 3117, 3127, 3131, 3138, 3146, 3153, 3154, 3158, 3167, 3506, 3582, 3591
Zero-point energy: 820.9 kJ/mol
Entropy at 298.15 K (vibrations below 60 cm^-1 counted as 60): 652.2 J/(mol K)
Rotational constants (GHz): 0.447, 0.169, 0.150

39
CO[C@](F)(O[C@]1(N)C[C@@H](NC(C)=O)[C@H](Cl)[C@H](F)C1)SC C11H19ClF2N2O3S
C -1.81 0.33 -4.95
H 1.14 -0.95 -0.56
C -1.13 -1.45 1.00
H -2.21 -1.50 1.13
C 1.52 3.03 3.57
N -1.39 0.92 0.59
H 0.49 3.28 3.36
H -0.80 -2.38 0.52
H -0.80 -0.43 2.86
C -0.45 -1.33 2.34
C 1.42 -0.02 1.33
H -1.54 1.37 -4.78
O 3.04 1.22 3.19
H -2.60 0.28 -5.69
C 0.73 -0.10 -0.03
O 0.15 -0.46 -2.89
F -0.90 1.27 -2.19
S -2.48 -0.39 -3.44
C -0.78 -0.28 0.08
F -0.79 -2.41 3.12
H -2.39 0.78 0.72
C 1.06 -1.22 2.22
H 1.29 -2.00 -3.52
Cl 1.75 -2.71 1.53
H 1.52 -1.10 3.20
O -1.39 -0.69 -1.18
H 0.22 -2.41 -2.16
H 0.96 0.80 -0.60
H 0.18 1.60 1.89
C 1.97 1.74 2.93
N 1.11 1.21 2.02
C 0.30 -1.87 -3.09
H 1.67 2.96 4.64
H 2.50 -0.04 1.18
H -0.46 -2.23 -3.79
H -0.95 -0.23 -5.30
H 2.16 3.84 3.20
C -1.06 -0.08 -2.36
H -1.29 1.67 -0.08